**Reaction thermochemistry, calculated (gas phase, 298.15 K, machine-learned potential, ±0.03 eV)**

| reaction | type | ΔH (eV) | Gibbs energy of reaction (eV) |
| --- | --- | --- | --- |
| CO + O=C(O)OCC1CO1 -> COC(=O)OCC1CO1 + O | reverse of the hydrolysis of the C(=O)-O bond | -0.206 | -0.157 |
| COC(=O)OCC1OC1Cl + Cl -> COC(=O)OCC1CO1 + ClCl | reverse of the chlorination of a saturated carbon | 1.321 | 1.290 |
| CC1CO1 + COC(=O)OC -> COC(=O)OCC1CO1 + C | reverse of the exchange of groups with methane | -0.144 | -0.068 |
| COC(=O)O + OCC1CO1 -> COC(=O)OCC1CO1 + O | reverse of the hydrolysis of the C(=O)-O bond | -0.075 | -0.033 |
| COC(=O)OCC(O)CO -> COC(=O)OCC1CO1 + O | reverse of the opening of the epoxide with water | 1.046 | 0.581 |
| COC(=O)OC(Cl)C1CO1 + Cl -> COC(=O)OCC1CO1 + ClCl | reverse of the chlorination of a saturated carbon | 1.287 | 1.262 |
| Cc1ncc(CN)c([N+](=O)[O-])n1 + O -> Cc1ncc(CN)cn1 + O[N+](=O)[O-] | reverse of the nitration of the aromatic ring with nitric acid | 1.184 | 1.112 |
| Cc1ncc(CN)c(Cl)n1 + Cl -> Cc1ncc(CN)cn1 + ClCl | reverse of the chlorination of the aromatic ring | 1.391 | 1.351 |
| NCc1cnc(CCl)nc1 + Cl -> Cc1ncc(CN)cn1 + ClCl | reverse of the chlorination of a saturated carbon | 1.106 | 1.065 |
| CN + Cc1cnc(C)nc1 -> Cc1ncc(CN)cn1 + C | reverse of the exchange of groups with methane | -0.163 | -0.060 |
| Cc1ncc(C(N)Cl)cn1 + Cl -> Cc1ncc(CN)cn1 + ClCl | reverse of the chlorination of a saturated carbon | 1.452 | 1.409 |